Electron affinities of radicals, computed (isolated molecules, 298.15 K, from a machine-learned potential, ±2 kJ/mol)

| radical | anion | electron affinity (kJ/mol) |
| --- | --- | --- |
| CP(C)(=O)c1cccc(B([O])O)c1 | CP(C)(=O)c1cccc(B([O-])O)c1 | 351.6 |
| CP(C)(=O)c1cccc(C([NH])=O)c1 | CP(C)(=O)c1cccc(C([NH-])=O)c1 | 324.6 |